## Calculated bond dissociation enthalpy by substituent (isolated molecules, 298.15 K, machine-learned potential, ±2 kJ/mol)

substituent,molecule,product,bond dissociation enthalpy (kJ/mol)
H,CC(=O)C1C=CC1,CC(=O)C1[CH]C=C1 + [H],381
carboxymethyl,CC(=O)C1C=C(CC(=O)O)C1,CC(=O)C1[CH]C(CC(=O)O)=C1 + [H],384
4-methylphenyl,CC(=O)C1C=C(c2ccc(C)cc2)C1,CC(=O)C1[CH]C(c2ccc(C)cc2)=C1 + [H],385
2-oxopropyl,CC(=O)CC1=CC(C(C)=O)C1,CC(=O)CC1=CC(C(C)=O)[CH]1 + [H],386
acetyl,CC(=O)C1=CC(C(C)=O)C1,CC(=O)C1=CC(C(C)=O)[CH]1 + [H],392